Bond strengths, computed (gas phase, 298.15 K, ±0.02 eV)

CCCC(=O)CC(N)=O:

bond: radicals formed | bond dissociation enthalpy (eV)
N-H: CCCC(=O)CC([NH])=O + hydrogen atom, [H] | 4.944
C-H: [CH2]CCC(=O)CC(N)=O + hydrogen atom, [H] | 4.403
C-N: CCCC(=O)C[C]=O + amino radical, [NH2] | 4.375
C-H: C[CH]CC(=O)CC(N)=O + hydrogen atom, [H] | 4.276
C-H: CCCC(=O)[CH]C(N)=O + hydrogen atom, [H] | 3.972
C-H: CC[CH]C(=O)CC(N)=O + hydrogen atom, [H] | 3.952
C-C: methyl radical, [CH3] + [CH2]CC(=O)CC(N)=O | 3.878
C-C: [CH2]CC + NC(=O)C[C]=O | 3.710
C-C: ethyl radical, [CH2]C + [CH2]C(=O)CC(N)=O | 3.611
C-C: [CH2]C(=O)CCC + N[C]=O | 3.580
C-C: CCC[C]=O + [CH2]C(N)=O | 3.525

CCCC(=O)CC1CC1:

C-H: CCCC(=O)CC1[CH]C1 + hydrogen atom, [H] | 4.712
C-H: CCCC(=O)C[C]1CC1 + hydrogen atom, [H] | 4.620
C-H: [CH2]CCC(=O)CC1CC1 + hydrogen atom, [H] | 4.408
C-H: C[CH]CC(=O)CC1CC1 + hydrogen atom, [H] | 4.303
C-C: [CH2]C(=O)CCC + [CH]1CC1 | 4.018
C-H: CC[CH]C(=O)CC1CC1 + hydrogen atom, [H] | 3.990
C-C: methyl radical, [CH3] + [CH2]CC(=O)CC1CC1 | 3.883
C-H: CCCC(=O)[CH]C1CC1 + hydrogen atom, [H] | 3.824
C-C: [CH2]CC + O=[C]CC1CC1 | 3.629
C-C: ethyl radical, [CH2]C + [CH2]C(=O)CC1CC1 | 3.624
C-C: CCC[C]=O + [CH2]C1CC1 | 3.491